Relaxed molecules, computed positions (Å). Atoms in the order of the SMILES, hydrogens last

# C/C(=C/S)CCl

Double bond: C2=C3

Angles: C1–C2–C3 121°, C1–C2–C5 117°, C3–C2–C5 122°, C2–C3–S4 124°, C2–C5–Cl6 111°

C2=C3 Z: C5 and S4 on the same side

13
C/C(=C/S)CCl
C -0.121 0.340 -1.606
C -0.028 0.001 -0.149
C -0.863 0.539 0.749
S -0.708 0.327 2.489
C 1.057 -0.940 0.248
Cl 2.658 -0.114 0.244
H -0.244 -0.565 -2.204
H -0.959 1.005 -1.805
H 0.795 0.829 -1.939
H -1.645 1.211 0.425
H -2.009 0.458 2.763
H 0.917 -1.333 1.248
H 1.149 -1.757 -0.463

# CC(C)OC(=O)CS

Double bond: C5=O6

Angles: C1–C2–C3 113°, C1–C2–O4 109°, C3–C2–O4 106°, C2–O4–C5 116°, O4–C5–O6 125°, O4–C5–C7 111°, O6–C5–C7 125°, C5–C7–S8 111°

18
CC(C)OC(=O)CS
C -0.084 -0.700 1.751
C -0.854 0.116 0.735
C -1.197 1.502 1.224
O -0.032 0.305 -0.445
C 0.024 -0.728 -1.299
O -0.606 -1.747 -1.185
C 0.993 -0.441 -2.415
S 2.708 -0.562 -1.838
H 0.172 -1.677 1.348
H -0.691 -0.844 2.645
H 0.831 -0.178 2.033
H -1.750 -0.421 0.425
H -1.831 1.434 2.107
H -0.291 2.046 1.490
H -1.729 2.063 0.458
H 0.812 0.543 -2.840
H 0.874 -1.203 -3.178
H 2.652 0.492 -1.018

# NC/C(CC(N)=O)=N\O

Double bonds: C3=N8, C5=O7

Angles: N1–C2–C3 109°, C2–C3–C4 121°, C2–C3–N8 123°, C4–C3–N8 116°, C3–C4–C5 117°, C4–C5–N6 117°, C4–C5–O7 119°, N6–C5–O7 123°, C3–N8–O9 111°

C3=N8 Z: C2 and O9 on the same side

18
NC/C(CC(N)=O)=N\O
N -1.878 -0.243 0.174
C -0.747 -1.110 -0.181
C 0.374 -0.266 -0.728
C 1.624 -0.038 0.062
C 1.497 0.760 1.357
N 0.260 1.166 1.720
O 2.495 1.008 2.007
N 0.322 0.299 -1.874
O -0.899 0.019 -2.523
H -2.274 0.138 -0.677
H -2.602 -0.788 0.624
H -1.002 -1.871 -0.924
H -0.405 -1.611 0.722
H 2.064 -0.997 0.345
H 2.353 0.484 -0.554
H -0.588 0.902 1.231
H 0.195 1.677 2.583
H -0.785 0.468 -3.363

# COCCN(C=O)CCCl

Double bond: C6=O7

Angles: C1–O2–C3 111°, O2–C3–C4 109°, C3–C4–N5 114°, C4–N5–C6 118°, C4–N5–C8 121°, C6–N5–C8 121°, N5–C6–O7 124°, N5–C8–C9 113°, C8–C9–Cl10 109°

22
COCCN(C=O)CCCl
C -1.472 -1.959 1.558
O -0.844 -0.755 1.178
C -1.601 -0.060 0.212
C -0.828 1.158 -0.240
N 0.366 0.838 -1.008
C 0.207 0.446 -2.295
O -0.870 0.293 -2.838
C 1.685 1.062 -0.455
C 2.082 -0.002 0.553
Cl 3.720 0.361 1.163
H -2.455 -1.769 1.998
H -1.594 -2.625 0.699
H -0.836 -2.438 2.297
H -1.811 -0.701 -0.649
H -2.558 0.262 0.641
H -0.523 1.741 0.629
H -1.483 1.767 -0.863
H 1.162 0.280 -2.814
H 2.403 1.065 -1.275
H 1.726 2.045 0.016
H 1.407 -0.028 1.400
H 2.113 -0.984 0.093

# C=C(C)/C=C\Cc1ccc(C#N)cc1

Double bonds: C1=C2, C4=C5
Triple bond: C11#N12
Aromatic bonds: C7:C8, C7:C14, C8:C9, C9:C10, C10:C13, C13:C14

Angles: C1–C2–C3 120°, C1–C2–C4 118°, C3–C2–C4 122°, C2–C4–C5 131°, C4–C5–C6 130°, C5–C6–C7 113°, C6–C7–C8 121°, C6–C7–C14 120°, C8–C7–C14 119°, C7–C8–C9 121°, C8–C9–C10 120°, C9–C10–C11 120°, C9–C10–C13 120°, C11–C10–C13 120°, C10–C11–N12 180°, C10–C13–C14 120°, C7–C14–C13 121°

C4=C5 Z: C2 and C6 on the same side

27
C=C(C)/C=C\Cc1ccc(C#N)cc1
C 1.763 -3.345 -1.547
C 1.680 -2.075 -1.118
C 1.553 -0.955 -2.109
C 1.717 -1.841 0.330
C 1.564 -0.718 1.051
C 1.297 0.688 0.601
C -0.163 1.076 0.707
C -1.172 0.186 0.338
C -2.506 0.560 0.390
C -2.850 1.841 0.824
C -4.229 2.233 0.879
N -5.342 2.550 0.919
C -1.853 2.739 1.206
C -0.522 2.351 1.145
H 1.864 -4.165 -0.850
H 1.730 -3.586 -2.600
H 1.505 -1.357 -3.120
H 2.407 -0.281 -2.054
H 0.653 -0.363 -1.939
H 1.872 -2.748 0.904
H 1.596 -0.840 2.129
H 1.877 1.372 1.223
H 1.625 0.848 -0.422
H -0.910 -0.814 0.018
H -3.283 -0.132 0.100
H -2.124 3.727 1.548
H 0.249 3.049 1.443

# O[C@@H](/C=C\F)C1CCC1

Double bond: C3=C4

Angles: O1–C2–C3 110°, O1–C2–C6 108°, C3–C2–C6 111°, C2–C3–C4 125°, C3–C4–F5 122°, C2–C6–C7 119°, C2–C6–C9 119°, C7–C6–C9 89°, C6–C7–C8 88°, C7–C8–C9 89°, C6–C9–C8 88°

C2 [C@@H]: H11, C3, C6 clockwise seen from O1
C3=C4 Z: C2 and F5 on the same side

20
O[C@@H](/C=C\F)C1CCC1
O 0.763 -1.666 -0.485
C 0.194 -0.873 0.557
C 1.273 -0.382 1.474
C 1.323 -0.595 2.781
F 0.370 -1.290 3.427
C -0.534 0.284 -0.093
C -1.559 -0.013 -1.209
C -1.069 1.265 -1.927
C 0.227 1.190 -1.089
H 1.233 -2.394 -0.074
H -0.526 -1.468 1.126
H 2.082 0.187 1.035
H 2.098 -0.249 3.448
H -0.992 0.886 0.694
H -2.609 -0.075 -0.929
H -1.272 -0.908 -1.757
H -1.670 2.130 -1.648
H -0.974 1.230 -3.010
H 0.997 0.621 -1.606
H 0.646 2.120 -0.712